Calculated positions (Å) and forces (eV/Å, ±0.009), one bond to hydrogen stretched or pressed. Atoms in the order of the SMILES, hydrogens last

| molecule | bond | relaxed length (Å) | length (Å) | force on H, away from its neighbour (eV/Å) | energy above the relaxed shape (eV) |
| --- | --- | --- | --- | --- | --- |
| NCCNC(=O)[C@H](N)CN | N1–H12 | 1.01 | 1.11 | -3.19 | 0.18 |
| COC(=O)C#CCC1CC1 | C8–H16 | 1.08 | 0.99 | 3.85 | 0.15 |
| CCC[C@H](O)c1ccc([N+](=O)[O-])cc1 | C2–H18 | 1.09 | 1.19 | -2.57 | 0.15 |
| N[C@H](O)/C=C/S | C5–H12 | 1.08 | 1.00 | 3.87 | 0.15 |

NCCNC(=O)[C@H](N)CN:

N1: at (-1.38, 2.29, -0.21); force (0.85, 0.82, 2.72)
C2: at (-0.33, 2.59, -1.18); force (0.09, 0.01, 0.11)
C3: at (1.03, 1.97, -0.88); force (-0.01, 0.01, -0.02)
N4: at (0.97, 0.53, -0.78); force (0.00, 0.01, -0.03)
C5: at (0.87, -0.11, 0.40); force (0.01, -0.02, 0.02)
O6: at (0.90, 0.44, 1.49); force (0.00, 0.00, 0.00)
C7: at (0.75, -1.63, 0.29); force (-0.02, -0.01, 0.00)
N8: at (0.28, -2.02, -1.04); force (0.03, -0.02, 0.00)
C9: at (-0.15, -2.13, 1.42); force (-0.01, 0.04, 0.02)
N10: at (-1.47, -1.51, 1.27); force (0.01, -0.02, 0.00)
H11: at (-1.56, 1.29, -0.22); force (0.06, -0.04, 0.12)
H12: at (-1.01, 2.52, 0.81); force (-0.97, -0.78, -2.94)
H13: at (-0.67, 2.26, -2.16); force (-0.03, -0.02, 0.01)
H14: at (-0.21, 3.67, -1.24); force (-0.01, 0.00, 0.01)
H15: at (1.75, 2.25, -1.65); force (0.00, 0.00, 0.00)
H16: at (1.40, 2.34, 0.08); force (-0.01, 0.00, -0.01)
H17: at (0.87, -0.05, -1.60); force (0.00, 0.01, 0.01)
H18: at (1.75, -2.03, 0.43); force (0.01, 0.00, 0.00)
H19: at (-0.74, -1.96, -1.04); force (-0.02, 0.00, 0.00)
H20: at (0.52, -2.98, -1.23); force (-0.01, 0.02, 0.00)
H21: at (0.32, -1.91, 2.38); force (0.00, -0.01, -0.02)
H22: at (-0.26, -3.21, 1.32); force (0.00, -0.02, 0.00)
H23: at (-1.44, -0.59, 1.69); force (0.00, 0.01, 0.00)
H24: at (-2.17, -2.03, 1.77); force (0.00, 0.01, 0.00)

COC(=O)C#CCC1CC1:

C1: at (-2.18, 0.12, 3.40); force (-0.01, 0.01, 0.02)
O2: at (-1.33, 0.13, 2.24); force (-0.01, -0.01, 0.00)
C3: at (-1.71, 1.02, 1.30); force (-0.02, 0.03, -0.02)
O4: at (-2.65, 1.75, 1.41); force (0.03, -0.03, 0.00)
C5: at (-0.82, 0.97, 0.16); force (-0.04, 0.00, 0.06)
C6: at (-0.11, 0.98, -0.81); force (0.04, 0.02, -0.06)
C7: at (0.76, 0.96, -1.98); force (-0.03, 0.03, 0.09)
C8: at (1.62, -0.28, -2.09); force (-2.20, -0.03, 2.97)
C9: at (1.09, -1.62, -1.67); force (-0.04, 0.01, 0.07)
C10: at (2.17, -0.95, -0.87); force (-0.05, 0.00, 0.03)
H11: at (-1.76, -0.63, 4.05); force (0.01, -0.01, 0.00)
H12: at (-2.18, 1.09, 3.87); force (0.00, 0.00, 0.00)
H13: at (-3.20, -0.15, 3.12); force (0.00, 0.00, -0.01)
H14: at (0.14, 1.06, -2.88); force (-0.01, 0.00, -0.03)
H15: at (1.39, 1.85, -1.94); force (-0.01, -0.02, 0.00)
H16: at (2.21, -0.27, -2.89); force (2.30, 0.01, -3.09)
H17: at (1.36, -2.48, -2.27); force (0.01, 0.00, -0.01)
H18: at (0.10, -1.65, -1.24); force (0.02, 0.00, -0.01)
H19: at (1.88, -0.54, 0.09); force (0.01, -0.01, -0.01)
H20: at (3.17, -1.35, -0.92); force (0.00, 0.00, -0.01)

CCC[C@H](O)c1ccc([N+](=O)[O-])cc1:

C1: at (-2.36, 1.78, 2.19); force (0.09, 0.02, 0.00)
C2: at (-1.73, 1.32, 0.88); force (2.22, 0.25, 0.13)
C3: at (-2.05, -0.14, 0.60); force (0.15, 0.03, -0.02)
C4: at (-1.48, -0.65, -0.72); force (0.00, 0.03, 0.00)
O5: at (-1.94, -1.99, -0.86); force (0.00, -0.01, -0.01)
C6: at (0.03, -0.58, -0.74); force (-0.02, -0.03, 0.00)
C7: at (0.69, 0.41, -1.46); force (0.02, 0.00, 0.01)
C8: at (2.07, 0.51, -1.46); force (0.00, 0.00, 0.00)
C9: at (2.79, -0.42, -0.72); force (-0.01, -0.02, 0.03)
N10: at (4.25, -0.34, -0.70); force (0.01, -0.03, 0.01)
O11: at (4.86, -1.15, -0.01); force (-0.02, 0.02, -0.02)
O12: at (4.78, 0.54, -1.37); force (0.01, 0.01, 0.00)
C13: at (2.17, -1.43, 0.01); force (0.00, 0.01, -0.01)
C14: at (0.78, -1.50, -0.01); force (0.02, 0.01, -0.01)
H15: at (-2.13, 2.83, 2.40); force (-0.01, 0.00, 0.00)
H16: at (-1.99, 1.19, 3.02); force (0.00, 0.00, 0.01)
H17: at (-3.45, 1.68, 2.16); force (0.02, -0.01, -0.03)
H18: at (-0.55, 1.47, 0.93); force (-2.55, -0.32, -0.10)
H19: at (-2.10, 1.94, 0.06); force (0.10, 0.02, 0.00)
H20: at (-1.67, -0.77, 1.40); force (-0.01, -0.01, 0.01)
H21: at (-3.13, -0.29, 0.56); force (-0.02, 0.02, 0.01)
H22: at (-1.87, -0.03, -1.54); force (0.01, -0.01, 0.01)
H23: at (-1.59, -2.35, -1.68); force (0.00, 0.01, 0.01)
H24: at (0.11, 1.13, -2.04); force (-0.01, 0.00, -0.01)
H25: at (2.60, 1.27, -2.01); force (0.00, 0.00, -0.01)
H26: at (2.76, -2.13, 0.57); force (0.00, 0.00, 0.00)
H27: at (0.27, -2.28, 0.54); force (0.00, -0.01, 0.01)

N[C@H](O)/C=C/S:

N1: at (-1.44, 0.12, 1.37); force (-0.03, 0.02, -0.02)
C2: at (-1.03, -0.06, 0.00); force (0.02, 0.02, 0.03)
O3: at (-1.09, -1.40, -0.48); force (0.02, -0.02, -0.01)
C4: at (0.33, 0.55, -0.18); force (0.01, 0.10, 0.07)
C5: at (1.29, -0.01, -0.91); force (0.60, 3.18, 1.79)
S6: at (2.91, 0.60, -1.18); force (0.01, 0.05, 0.03)
H7: at (-2.34, -0.32, 1.53); force (0.01, 0.00, 0.00)
H8: at (-0.77, -0.29, 2.00); force (0.02, -0.02, 0.01)
H9: at (-1.76, 0.46, -0.63); force (-0.01, 0.01, -0.01)
H10: at (-0.47, -1.92, 0.04); force (0.00, 0.00, -0.01)
H11: at (0.49, 1.49, 0.33); force (-0.01, 0.00, 0.00)
H12: at (1.12, -0.87, -1.39); force (-0.64, -3.33, -1.87)
H13: at (2.78, 1.71, -0.45); force (0.01, -0.01, -0.01)